Tautomeric equilibria (calculated, gas phase, 298.15 K, from a machine-learned potential, ±0.02 eV)

tautomer A: tautomer B; ΔH (A to B) (eV); ΔG (A to B) (eV); B at equilibrium (%)
- OCC=C(O)C=Cc1ccco1: O=C(C=Cc1ccco1)CCO; -0.371; -0.377; >99
- ON=C=C1C=CN=C(B(O)O)N1: ON=Cc1ccnc(B(O)O)n1; -1.452; -1.416; >99
- O=NCc1ccnc(B(O)O)n1: ON=Cc1ccnc(B(O)O)n1; -0.826; -0.803; >99
- O=NC=C1C=CNC(B(O)O)=N1: ON=Cc1ccnc(B(O)O)n1; -0.800; -0.810; >99
- O=NC=C1C=CN=C(B(O)O)N1: ON=Cc1ccnc(B(O)O)n1; -0.628; -0.646; >99